Conformers of C[Si](C)(C)[C@@H]1COC(=O)[C@@H]1C(N)=O (computed, gas phase, atoms numbered as in the SMILES, hydrogens last, from a machine-learned potential, ±0.4 kJ/mol)

| conformer | shape | relative energy (kJ/mol) |
| --- | --- | --- |
| 1 | C1-Si2-C5-C6 -86°; C8-C10-C11-N12 56°; C10-C11-N12-H27 -17°; hydrogen bond N12-H···O9 2.24 Å | 0.0 |
| 2 | C1-Si2-C5-C6 90°; C8-C10-C11-N12 32°; C10-C11-N12-H27 -178°; hydrogen bond N12-H···O9 1.99 Å | 1.2 |
| 3 | C1-Si2-C5-C6 -178°; C8-C10-C11-N12 5°; C10-C11-N12-H27 10°; hydrogen bond N12-H···O9 1.98 Å | 5.1 |